Computed isomers (isolated molecules, 298.15 K)

C14H14BrN3O4S (±0.3 kcal/mol)

isomer: relative enthalpy (kcal/mol)
- C#C[C@@H]1CN[C@@H](C(=O)N(C(=O)CC(=O)OC)c2ncc(Br)s2)C1: 0.0
- C#C[C@@H]1CN[C@H](C(=O)N(C(=O)CC(=O)OC)c2ncc(Br)s2)C1: 2.2

C13H20N2O (±0.7 kcal/mol)

- CC(C)(C)CNC(=O)[C@@H](N)c1ccccc1: 0.0
- CC(=O)Nc1cccc(NCC(C)(C)C)c1: 2.2
- N#C[C@@H]1CC[C@H]2C[C@@H]3CCN(CO)[C@@H]3[C@@H]2C1: 21.0
- NC(=O)[C@@H]1CC[C@@]2(/C=N/C3CCCC3)C[C@@H]12: 28.1

C17H18N2O2 (±0.3 kcal/mol)

- O=C[C@@H]1C[C@H]2CCO[C@@]2(Cc2cccc3ncncc23)C1: 0.0
- O=C[C@@H]1C[C@@H]2CCO[C@]2(Cc2cccc3ncncc23)C1: 0.6
- O=C[C@@H]1C[C@@H]2CCO[C@@]2(Cc2cccc3ncncc23)C1: 15.6
- O=C[C@@H]1C[C@H]2CCO[C@]2(Cc2cccc3ncncc23)C1: 16.0

C13H17F2N5O2 (±0.3 kcal/mol)

- CC(=O)N[C@@H]1CC[C@H]2CN(C(F)F)c3nncnc3[C@H]2OC1: 0.0
- CC(=O)N[C@@H]1CC[C@@H]2CN(C(F)F)c3nncnc3[C@@H]2OC1: 0.6
- CC(=O)N[C@@H]1CC[C@H]2CN(C(F)F)c3nncnc3[C@@H]2OC1: 0.8
- CC(=O)N[C@@H]1CC[C@@H]2CN(C(F)F)c3nncnc3[C@H]2OC1: 2.5

C13H16O (±0.2 kcal/mol)

- O=C[C@@H]1CC[C@@H](Cc2ccccc2)C1: 0.0
- O=C[C@@H]1CC[C@H](Cc2ccccc2)C1: 0.0

C14H21NO2 (±0.3 kcal/mol)

- c1cc(O[C@@]23CCCCC[C@H]2CNCC3)co1: 0.0
- c1cc(O[C@@]23CCCCC[C@@H]2CNCC3)co1: 2.0

C9H11N3O (±0.2 kcal/mol)

- NC/C=N/C(=O)Cc1ccncc1: 0.0
- NC/C=N\C(=O)Cc1ccncc1: 0.3

C11H12FNO2 (±0.7 kcal/mol)

- COc1ccc(/C=N/C(=O)CCF)cc1: 0.0
- O=C(CCc1ccccc1)O/N=C\CF: 19.5